**Reaction thermochemistry (computed, isolated molecules, 298.15 K, ±0.5 kcal/mol)**

reaction	ΔH (kcal/mol)
methylamine, CN + chlorine, ClCl -> NCCl + hydrogen chloride, Cl	-34.4
CN(C)CN + chlorine, ClCl -> CN(C)C(N)Cl + hydrogen chloride, Cl	-37.9
CP(C)CN + chlorine, ClCl -> CP(CN)CCl + hydrogen chloride, Cl	-27.7
Cc1ccc(CN)cc1 + chlorine, ClCl -> Cc1ccc(C(N)Cl)cc1 + hydrogen chloride, Cl	-34.3